Conformers of CN[C@H]1CC[C@@H](C(=O)[C@H](OC)S(N)(=O)=O)C1 (calculated, isolated molecules, atoms numbered as in the SMILES, hydrogens last, machine-learned potential, ±0.4 kJ/mol):

{"conformer": "1", "shape": "C1-N2-C3-C4 85°; C5-C6-C7-O8 114°; C6-C7-C9-O10 3°; C7-C9-O10-C11 152°; C7-C9-S12-N13 -67°; hydrogen bond N13-H···O8 2.22 Å", "delta_e_kj_per_mol": 0.0}
{"conformer": "2", "shape": "C1-N2-C3-C4 60°; C5-C6-C7-O8 4°; C6-C7-C9-O10 -3°; C7-C9-O10-C11 152°; C7-C9-S12-N13 -67°; hydrogen bond N13-H···O8 2.19 Å", "delta_e_kj_per_mol": 4.3}
{"conformer": "3", "shape": "C1-N2-C3-C4 73°; C5-C6-C7-O8 -128°; C6-C7-C9-O10 -111°; C7-C9-O10-C11 149°; C7-C9-S12-N13 65°; hydrogen bond N13-H···O8 2.17 Å", "delta_e_kj_per_mol": 4.7}
{"conformer": "4", "shape": "C1-N2-C3-C4 175°; C5-C6-C7-O8 106°; C6-C7-C9-O10 -3°; C7-C9-O10-C11 152°; C7-C9-S12-N13 -74°", "delta_e_kj_per_mol": 10.8}
{"conformer": "5", "shape": "C1-N2-C3-C4 72°; C5-C6-C7-O8 16°; C6-C7-C9-O10 -19°; C7-C9-O10-C11 151°; C7-C9-S12-N13 40°", "delta_e_kj_per_mol": 13.9}